Calculated positions (Å), a relaxed molecule. Atoms in the order of the SMILES, hydrogens last

{"atoms": ["C", "O", "C", "O", "C", "N", "C", "C", "C", "Si", "C", "C", "C", "H", "H", "H", "H", "H", "H", "H", "H", "H", "H", "H", "H", "H", "H", "H", "H", "H", "H", "H"],
 "positions": [[4.547, -2.596, 0.192], [3.361, -2.739, -0.6], [2.398, -1.846, -0.324], [2.488, -0.991, 0.516], [1.192, -2.073, -1.223], [0.082, -1.211, -0.939], [-0.611, -1.463, 0.303], [0.133, 0.067, -1.45], [-0.525, 1.189, -1.083], [-1.705, 1.758, 0.237], [-1.175, 1.41, 2.0], [-1.765, 3.617, 0.025], [-3.445, 1.108, -0.02], [4.308, -2.691, 1.247], [5.207, -3.393, -0.128], [5.002, -1.625, 0.013], [1.518, -1.935, -2.254], [0.892, -3.117, -1.122], [-0.731, -2.539, 0.428], [-0.073, -1.061, 1.164], [-1.601, -1.019, 0.258], [0.793, 0.12, -2.31], [-0.298, 2.006, -1.763], [-1.387, 0.39, 2.316], [-0.108, 1.59, 2.132], [-1.714, 2.081, 2.673], [-2.099, 3.888, -0.979], [-0.78, 4.06, 0.179], [-2.453, 4.072, 0.74], [-3.52, 0.027, 0.103], [-3.795, 1.35, -1.023], [-4.131, 1.569, 0.694]]}

SMILES: COC(=O)CN(C)/C=C\[Si](C)(C)C